Proton affinities (computed, isolated molecules, 298.15 K, ±0.02 eV)

**O=C(O)CC1CCC1C1CCC1**

| ion formed | atom | proton affinity (eV) |
| --- | --- | --- |
| OC(=[OH+])CC1CCC1C1CCC1 | O | 8.568 |

**N#Cc1ccc2nc(C#N)[nH]c2c1**

| ion formed | atom | proton affinity (eV) |
| --- | --- | --- |
| N#Cc1ccc2[nH+]c(C#N)[nH]c2c1 | N | 8.877 |
| N#Cc1nc2ccc(C#[NH+])cc2[nH]1 | N | 8.303 |
| N#Cc1ccc2nc(C#[NH+])[nH]c2c1 | N | 7.846 |

**CC(=O)OC=CC(=O)OCC(C)(C)C**

| ion formed | atom | proton affinity (eV) |
| --- | --- | --- |
| CC(=O)OC=CC(=[OH+])OCC(C)(C)C | O | 9.044 |
| CC(=O)OC=CC(=O)[OH+]CC(C)(C)C | O | 8.268 |

**NCc1cncc(Cl)c1**

| ion formed | atom | proton affinity (eV) |
| --- | --- | --- |
| NCc1c[nH+]cc(Cl)c1 | N | 9.670 |
| [NH3+]Cc1cncc(Cl)c1 | N | 9.206 |

**N#CCC(=O)CC1CC1**

| ion formed | atom | proton affinity (eV) |
| --- | --- | --- |
| [NH+]#CCC(=O)CC1CC1 | N | 8.264 |
| N#CCC(=[OH+])CC1CC1 | O | 8.188 |

**CC(C)c1cc(O)cc(C(C)(C)C)c1**

| ion formed | atom | proton affinity (eV) |
| --- | --- | --- |
| CC(C)c1cc([OH2+])cc(C(C)(C)C)c1 | O | 7.984 |

**Cn1ncc(C(=O)O)n1**

| ion formed | atom | proton affinity (eV) |
| --- | --- | --- |
| Cn1nc(C(=O)O)c[nH+]1 | N | 8.639 |
| Cn1ncc(C(O)=[OH+])n1 | O | 8.637 |
| Cn1ncc(C(=O)[OH2+])n1 | O | 7.745 |

**CSC1CC(S)CCC1Cl**

| ion formed | atom | proton affinity (eV) |
| --- | --- | --- |
| C[SH+]C1CC(S)CCC1Cl | S | 8.808 |
| CSC1CC([SH2+])CCC1Cl | S | 8.384 |

**CC(=O)c1nc(S(C)(=O)=O)co1**

| ion formed | atom | proton affinity (eV) |
| --- | --- | --- |
| CC(=O)c1[nH+]c(S(C)(=O)=O)co1 | N | 8.777 |
| CC(=[OH+])c1nc(S(C)(=O)=O)co1 | O | 8.304 |
| CC(=O)c1nc(S(C)(=O)=[OH+])co1 | O | 8.254 |

**CCC1CCN(N(C)C)C(=O)C1**

| ion formed | atom | proton affinity (eV) |
| --- | --- | --- |
| CCC1CCN(N(C)C)C(=[OH+])C1 | O | 9.979 |
| CCC1CCN([NH+](C)C)C(=O)C1 | N | 9.926 |

**COC1CC(C2CC2)CO1**

| ion formed | atom | proton affinity (eV) |
| --- | --- | --- |
| C[OH+]C1CC(C2CC2)CO1 | O | 8.709 |

**CC(=O)Nc1ccc(C(N)=O)nc1**

| ion formed | atom | proton affinity (eV) |
| --- | --- | --- |
| CC(=O)Nc1ccc(C(N)=O)[nH+]c1 | N | 9.738 |
| CC(=O)Nc1ccc(C(N)=[OH+])nc1 | O | 9.507 |
| CC(=[OH+])Nc1ccc(C(N)=O)nc1 | O | 8.864 |